**Conformers, computed (gas phase, atoms numbered as in the SMILES, hydrogens last, ±0.004 eV)**

**CC(C)C[C@@H](C=O)P(C)C**

conformer: shape | ΔE (eV)
1: C1-C2-C4-C5 63°; C2-C4-C5-C6 61°; C4-C5-C6-O7 -138°; C4-C5-P8-C9 68° | 0.000
2: C1-C2-C4-C5 -59°; C2-C4-C5-C6 84°; C4-C5-C6-O7 -148°; C4-C5-P8-C9 -75° | 0.004
3: C1-C2-C4-C5 -57°; C2-C4-C5-C6 -176°; C4-C5-C6-O7 30°; C4-C5-P8-C9 -62° | 0.007
4: C1-C2-C4-C5 -171°; C2-C4-C5-C6 72°; C4-C5-C6-O7 19°; C4-C5-P8-C9 61° | 0.011
5: C1-C2-C4-C5 68°; C2-C4-C5-C6 85°; C4-C5-C6-O7 32°; C4-C5-P8-C9 -64° | 0.017

**CC(C)C[C@@H]([SiH3])C=O**

1: C1-C2-C4-C5 -64°; C2-C4-C5-Si6 171°; C4-C5-C7-O8 -19° | 0.000
2: C1-C2-C4-C5 59°; C2-C4-C5-Si6 56°; C4-C5-C7-O8 -16° | 0.022
3: C1-C2-C4-C5 176°; C2-C4-C5-Si6 178°; C4-C5-C7-O8 142° | 0.024
4: C1-C2-C4-C5 61°; C2-C4-C5-Si6 158°; C4-C5-C7-O8 148° | 0.044
5: C1-C2-C4-C5 -68°; C2-C4-C5-Si6 152°; C4-C5-C7-O8 -25° | 0.045

**C[C@@H](C=O)C(=O)O**

1: C1-C2-C3-O4 -2°; C1-C2-C5-O6 -7°; C2-C5-O7-H13 179° | 0.000
2: C1-C2-C3-O4 -11°; C1-C2-C5-O6 -112°; C2-C5-O7-H13 -178° | 0.024
3: C1-C2-C3-O4 -106°; C1-C2-C5-O6 -4°; C2-C5-O7-H13 179° | 0.047
4: C1-C2-C3-O4 126°; C1-C2-C5-O6 53°; C2-C5-O7-H13 1°; hydrogen bond O7-H···O4 1.75 Å | 0.064
5: C1-C2-C3-O4 128°; C1-C2-C5-O6 137°; C2-C5-O7-H13 -177° | 0.072

13
C[C@@H](C=O)C(=O)O conformer 1, 0.000 eV
C -0.501 -1.170 0.923
C 0.036 -0.338 -0.220
C -1.067 0.281 -1.069
O -2.237 0.084 -0.867
C 0.968 0.756 0.249
O 1.182 1.050 1.392
O 1.541 1.394 -0.795
H -1.149 -1.954 0.540
H -1.082 -0.552 1.603
H 0.316 -1.618 1.482
H 0.623 -0.943 -0.920
H -0.726 0.921 -1.897
H 2.099 2.087 -0.421

13
C[C@@H](C=O)C(=O)O conformer 2, 0.024 eV
C 0.039 0.889 1.118
C 0.271 0.249 -0.246
C 1.578 -0.516 -0.315
O 2.430 -0.441 0.534
C -0.861 -0.673 -0.625
O -0.781 -1.870 -0.711
O -2.005 0.002 -0.843
H 0.874 1.537 1.365
H -0.026 0.123 1.888
H -0.880 1.469 1.113
H 0.317 1.029 -1.014
H 1.720 -1.138 -1.212
H -2.678 -0.659 -1.050

13
C[C@@H](C=O)C(=O)O conformer 3, 0.047 eV
C -1.492 0.392 0.155
C -0.199 -0.390 -0.038
C 0.268 -0.241 -1.474
O 0.177 -1.110 -2.301
C 0.885 0.109 0.889
O 0.796 1.042 1.640
O 2.008 -0.623 0.753
H -1.343 1.444 -0.081
H -2.269 -0.010 -0.490
H -1.819 0.330 1.190
H -0.340 -1.456 0.140
H 0.665 0.757 -1.737
H 2.662 -0.244 1.354

13
C[C@@H](C=O)C(=O)O conformer 4, 0.064 eV
C 0.593 -1.017 0.898
C 0.151 -0.219 -0.335
C -1.344 -0.315 -0.472
O -2.114 0.618 -0.557
C 0.779 1.176 -0.309
O 1.966 1.298 -0.183
O -0.028 2.229 -0.433
H 0.205 -0.562 1.808
H 0.234 -2.043 0.842
H 1.677 -1.022 0.950
H 0.565 -0.718 -1.218
H -1.735 -1.345 -0.482
H -0.950 1.918 -0.507